**Computed molecules in contact (isolated molecules, best geometry found, against the relaxed molecules far apart, machine-learned potential, ±0.1 kcal/mol)**

pair	binding energy (kcal/mol)
C=C/C=N/Cl with c1ccsc1 (thiophene)	4.4
CC(O)(O)C#N with c1ccsc1 (thiophene)	7.8
CB(C)CCF with S (hydrogen sulfide)	2.9